One bond to hydrogen stretched or pressed: calculated positions (bohr) and forces (hartree/bohr, ±0.00018); atoms in the order of the SMILES, hydrogens last

molecule             bond    relaxed length (bohr)  length (bohr)  force on H, away from its neighbour (hartree/bohr)  energy above the relaxed shape (hartree)
C[Si](C)(C)O/C=C\Cl  C4–H15  2.061                  2.681          -0.0870                                             0.0364

**C[Si](C)(C)O/C=C\Cl**

atom x y z Fx Fy Fz
C1 -2.844 -1.437 -2.073 -0.0001 0.0009 0.0000
Si2 0.152 -1.203 -0.253 -0.0019 -0.0048 -0.0021
C3 0.649 -3.973 1.817 0.0000 -0.0001 0.0002
C4 2.863 -0.677 -2.425 0.0068 -0.0547 -0.0447
O5 -0.053 1.241 1.730 0.0013 -0.0012 -0.0006
C6 -0.426 3.649 1.011 -0.0002 0.0011 -0.0004
C7 -0.606 5.566 2.633 0.0000 0.0000 -0.0001
Cl8 -0.381 5.166 5.847 0.0000 0.0000 0.0001
H9 -3.174 0.254 -3.208 0.0000 -0.0003 0.0001
H10 -4.454 -1.674 -0.811 -0.0001 0.0001 0.0002
H11 -2.799 -3.046 -3.359 0.0003 -0.0002 -0.0001
H12 0.813 -5.699 0.701 0.0001 0.0003 0.0000
H13 2.371 -3.763 2.927 0.0000 0.0000 0.0000
H14 -0.927 -4.206 3.123 0.0001 0.0003 0.0000
H15 3.133 -2.731 -4.126 -0.0086 0.0668 0.0551
H16 4.625 -0.488 -1.372 0.0015 -0.0042 -0.0036
H17 2.614 1.032 -3.553 0.0009 -0.0039 -0.0042
H18 -0.587 4.045 -0.995 -0.0001 0.0001 0.0001
H19 -0.905 7.474 1.994 0.0000 0.0000 0.0000